**Calculated proton affinities (gas phase, 298.15 K, ±0.02 eV)**

COC(=O)C(=O)CCC(=O)[SiH3]

| ion formed | atom | proton affinity (eV) |
| --- | --- | --- |
| COC(=[OH+])C(=O)CCC(=O)[SiH3] | O | 8.916 |
| COC(=O)C(=O)CCC(=[OH+])[SiH3] | O | 8.905 |
| C[OH+]C(=O)C(=O)CCC(=O)[SiH3] | O | 8.160 |

CC(CCF)OP(=O)(O)O

| ion formed | atom | proton affinity (eV) |
| --- | --- | --- |
| CC(CCF)OP(O)(O)=[OH+] | O | 9.132 |
| CC(CCF)[OH+]P(=O)(O)O | O | 8.131 |
| CC(CCF)OP(=O)(O)[OH2+] | O | 7.986 |

NC(C=O)C(=O)OCCl

| ion formed | atom | proton affinity (eV) |
| --- | --- | --- |
| [NH3+]C(C=O)C(=O)OCCl | N | 9.265 |
| NC(C=O)C(=[OH+])OCCl | O | 8.521 |

CC(=O)CC(=O)CC(=O)Br

| ion formed | atom | proton affinity (eV) |
| --- | --- | --- |
| CC(=[OH+])CC(=O)CC(=O)Br | O | 8.732 |

O=CN(CBr)CCc1ccccc1

| ion formed | atom | proton affinity (eV) |
| --- | --- | --- |
| [OH+]=CN(CBr)CCc1ccccc1 | O | 9.098 |

Sc1cccc(S)c1

| ion formed | atom | proton affinity (eV) |
| --- | --- | --- |
| Sc1cccc([SH2+])c1 | S | 8.150 |

C=CCNC(=O)CC(F)(F)F

| ion formed | atom | proton affinity (eV) |
| --- | --- | --- |
| C=CCNC(=[OH+])CC(F)(F)F | O | 8.956 |

CSN1C=CCC1

| ion formed | atom | proton affinity (eV) |
| --- | --- | --- |
| CS[NH+]1C=CCC1 | N | 9.393 |
| C[SH+]N1C=CCC1 | S | 8.751 |

CN(CC(=O)O)C(=O)CCl

| ion formed | atom | proton affinity (eV) |
| --- | --- | --- |
| CN(CC(=O)O)C(=[OH+])CCl | O | 9.221 |

CCCC(=O)c1cccc(SC)c1

| ion formed | atom | proton affinity (eV) |
| --- | --- | --- |
| CCCC(=[OH+])c1cccc(SC)c1 | O | 8.975 |
| CCCC(=O)c1cccc([SH+]C)c1 | S | 8.664 |

BrN1CCOC(Cc2ccccc2)C1

| ion formed | atom | proton affinity (eV) |
| --- | --- | --- |
| Br[NH+]1CCOC(Cc2ccccc2)C1 | N | 9.417 |
| BrN1CC[OH+]C(Cc2ccccc2)C1 | O | 8.711 |